## Calculated conformers (gas phase, atoms numbered as in the SMILES, hydrogens last, ±0.004 eV)

### C(=C\n1nccn1)/[C@H]1SCC[C@H]2CCCC[C@H]21

conformer: shape, ΔE (eV)
1: C1-C2-N3-N4 0°; C2-C1-C8-S9 121°; C1 on C8 equatorial; C13 on C12 equatorial; C16 on C17 axial; C11 on C12 axial; C8 on C17 equatorial, 0.000
2: C1-C2-N3-N4 -180°; C2-C1-C8-S9 -1°; C1 on C8 equatorial; C13 on C12 equatorial; C16 on C17 axial; C11 on C12 axial; C8 on C17 equatorial, 0.006
3: C1-C2-N3-N4 180°; C2-C1-C8-S9 -142°; C1 on C8 equatorial; C13 on C12 equatorial; C16 on C17 axial; C11 on C12 axial; C8 on C17 equatorial, 0.064
4: C1-C2-N3-N4 -2°; C2-C1-C8-S9 116°, 0.232
5: C1-C2-N3-N4 180°; C2-C1-C8-S9 119°, 0.232

### NC/C=N/C(=O)CCc1ccccc1

1: H15-N1-C2-C3 55°; N1-C2-C3-N4 -3°; C3-N4-C5-O6 -69°; N4-C5-C7-C8 -117°; C5-C7-C8-C9 56°, 0.000
2: H15-N1-C2-C3 -61°; N1-C2-C3-N4 -2°; C3-N4-C5-O6 -63°; N4-C5-C7-C8 -43°; C5-C7-C8-C9 -50°, 0.024
3: H15-N1-C2-C3 -61°; N1-C2-C3-N4 -114°; C3-N4-C5-O6 61°; N4-C5-C7-C8 117°; C5-C7-C8-C9 -59°, 0.042
4: H15-N1-C2-C3 -158°; N1-C2-C3-N4 15°; C3-N4-C5-O6 -59°; N4-C5-C7-C8 -35°; C5-C7-C8-C9 -56°, 0.045
5: H15-N1-C2-C3 -57°; N1-C2-C3-N4 0°; C3-N4-C5-O6 -1°; N4-C5-C7-C8 -180°; C5-C7-C8-C9 -180°, 0.109